Computed positions (pm), displacements from the relaxed shape (pm), forces (nN, ±0.014) and work on the way back, half of force times distance (zJ), distorted molecules. Atoms in the order of the SMILES, hydrogens last

**CS/C=C/[C@@H]1C[C@@H]1c1cccs1**

atom,x (pm),y (pm),z (pm),dx (pm),dy (pm),dz (pm),Fx (nN),Fy (nN),Fz (nN),work (zJ)
C1,-430.4,-7.0,-97.5,0.0,0.0,0.0,-0.018,-0.013,-0.041,0
S2,-334.1,-78.9,36.9,0.0,0.0,0.0,-0.033,-0.023,0.046,0
C3,-188.7,-121.0,-50.9,0.0,0.0,0.0,0.014,-0.008,-0.011,0
C4,-66.1,-99.0,-2.5,0.0,0.0,0.0,-0.287,0.298,-0.323,0
C5,56.6,-145.7,-68.7,0.0,0.0,0.0,-1.976,0.863,-0.357,0
C6,168.4,-181.2,18.3,-5.8,8.4,3.4,4.988,-7.235,-3.214,50
C7,183.1,-61.3,-62.0,0.0,0.0,0.0,-0.042,2.309,-0.209,0
C8,183.1,67.7,9.9,0.0,0.0,0.0,-0.190,0.360,-0.377,0
C9,228.5,96.1,135.7,0.0,0.0,0.0,0.019,-0.021,0.066,0
C10,211.3,232.7,171.9,0.0,0.0,0.0,0.026,-0.035,0.037,0
C11,153.1,305.8,72.5,0.0,0.0,0.0,-0.016,0.049,-0.023,0
S12,118.2,209.1,-64.4,0.0,0.0,0.0,0.017,0.043,0.034,0
H13,-529.6,13.8,-58.0,0.0,0.0,0.0,0.009,0.000,0.000,0
H14,-385.3,85.5,-132.4,0.0,0.0,0.0,0.011,0.004,-0.003,0
H15,-439.4,-77.6,-179.9,0.0,0.0,0.0,0.002,0.012,0.027,0
H16,-202.7,-173.7,-144.8,0.0,0.0,0.0,-0.009,0.014,0.014,0
H17,-54.8,-44.6,90.6,0.0,0.0,0.0,0.012,-0.004,0.007,0
H18,41.5,-198.8,-161.9,0.0,0.0,0.0,0.139,-0.198,0.219,0
H19,162.1,-182.3,122.0,0.0,0.0,0.0,-0.601,0.662,2.520,0
H20,232.5,-273.7,-19.2,0.0,0.0,0.0,-2.191,3.122,1.452,0
H21,243.3,-64.1,-151.8,0.0,0.0,0.0,0.148,-0.216,0.178,0
H22,273.2,21.6,199.9,0.0,0.0,0.0,-0.014,0.025,-0.015,0
H23,241.0,274.3,267.0,0.0,0.0,0.0,-0.010,-0.011,-0.038,0
H24,128.7,410.6,72.6,0.0,0.0,0.0,0.005,0.003,0.009,0

Sum of the work: 50 zJ. Energy above the relaxed shape: 54 zJ

**C=C(C)CC(=O)CF**

atom,x (pm),y (pm),z (pm),dx (pm),dy (pm),dz (pm),Fx (nN),Fy (nN),Fz (nN),work (zJ)
C1,172.4,-51.7,69.2,2.3,2.8,-1.6,-1.909,-2.732,0.874,7
C2,98.1,8.8,-25.8,-1.3,1.4,-1.9,2.059,-1.252,2.010,4
C3,127.1,148.2,-64.3,-0.6,0.5,3.9,-0.739,0.110,-3.740,7
C4,-15.6,-60.7,-92.5,2.8,-0.5,-1.8,-1.978,-0.142,-1.012,2
C5,-144.3,-4.4,-31.2,0.5,-0.3,-1.4,-0.219,0.512,0.673,1
O6,-205.4,90.2,-75.6,-0.2,0.6,1.1,0.236,-0.194,-0.315,0
C7,-194.2,-59.2,104.6,-1.1,2.6,2.5,-0.626,-3.043,-3.307,8
F8,-136.1,-184.2,130.1,-1.6,-0.8,-0.7,-0.218,0.667,0.222,0
H9,252.1,-4.3,124.9,-0.8,0.7,5.3,-0.027,0.371,-0.428,1
H10,144.8,-156.1,106.9,-2.1,-0.4,5.7,0.737,2.385,-1.254,5
H11,206.7,190.1,-8.8,-1.1,-1.8,0.7,1.156,0.628,1.124,1
H12,158.4,150.0,-173.5,1.8,0.8,-0.1,-0.732,0.214,1.778,1
H13,37.4,209.7,-55.2,-1.3,-0.5,4.0,0.124,0.182,-0.118,0
H14,-18.0,-168.6,-75.1,-4.1,-1.0,0.3,0.620,0.297,-0.022,1
H15,-17.9,-40.3,-202.3,2.6,-3.2,-5.2,-0.020,-0.107,1.366,3
H16,-303.7,-76.2,96.4,-2.7,-1.4,-0.8,1.180,0.631,0.328,2
H17,-166.7,7.1,180.9,1.8,-1.1,-1.1,0.355,1.478,1.820,1

Sum of the work: 45 zJ. Energy above the relaxed shape: 45 zJ

**CC(C)(C)[C@@H](O)[C@H](O)CBr**

atom,x (pm),y (pm),z (pm),dx (pm),dy (pm),dz (pm),Fx (nN),Fy (nN),Fz (nN),work (zJ)
C1,117.6,39.4,199.6,-13.2,-0.7,0.5,10.358,0.538,2.209,68
C2,65.5,47.9,62.9,14.9,-19.9,-8.9,-11.416,5.953,7.295,177
C3,137.1,133.5,-19.1,-3.6,-6.6,9.1,5.679,10.671,-6.692,76
C4,-69.1,154.2,126.9,-0.2,-2.1,20.3,24.020,15.645,-35.945,384
C5,0.9,-70.3,1.7,-6.9,-1.0,-13.2,8.379,-6.666,12.604,109
O6,-70.3,-141.8,118.1,4.4,-0.8,13.1,5.444,0.571,-2.717,6
C7,-61.9,-71.4,-121.2,-2.4,-3.9,1.6,-1.791,-1.429,-5.398,-1
O8,-189.6,-21.0,-114.0,2.7,0.6,-10.1,-4.501,-0.146,-2.223,-5
C9,-57.2,-212.9,-178.0,0.3,-5.0,2.0,3.926,0.138,-1.706,1
Br10,-157.7,-219.3,-338.7,-5.3,-5.3,11.5,-0.531,-0.084,-1.992,10
H11,68.1,-10.6,285.7,-2.7,4.2,14.4,0.398,-0.137,-2.168,16
H12,228.3,-14.2,160.2,8.2,4.4,-16.8,-3.178,1.322,3.992,44
H13,154.4,156.7,251.6,-8.1,22.5,7.2,-1.728,-5.643,-3.185,68
H14,223.4,92.8,-67.5,1.5,17.2,-4.9,1.207,-1.699,-0.418,13
H15,202.2,234.1,35.2,16.6,6.8,15.9,-4.052,-4.573,-1.891,64
H16,82.1,181.2,-117.7,-3.2,6.0,-2.5,1.302,-1.617,4.313,12
H17,-125.7,159.7,18.5,1.6,-22.2,0.0,1.342,0.753,4.198,7
H18,-119.1,114.3,171.4,15.5,7.5,-6.7,-27.157,-22.561,26.225,383
H19,-43.4,248.8,149.9,-10.0,0.3,-2.9,2.212,4.286,1.579,13
H20,96.0,-144.6,-0.1,-3.5,-16.2,-5.1,-2.678,2.160,-1.121,10
H21,-153.2,-119.1,90.9,11.2,-9.5,1.4,-6.700,0.943,-0.581,42
H22,4.0,-6.4,-176.7,9.4,-5.2,13.9,0.139,0.205,-1.916,13
H23,-246.8,-51.2,-194.1,-5.2,-10.7,-9.8,2.832,1.077,3.016,28
H24,51.0,-245.4,-198.7,7.2,-4.8,2.6,-2.602,1.110,0.143,12
H25,-101.5,-291.6,-124.7,6.2,-13.3,-10.3,-0.910,-0.818,2.377,10

Sum of the work: 1560 zJ. Energy above the relaxed shape: 1490 zJ

**C=CCCC(=O)C[C@@H](O)C#N**

atom,x (pm),y (pm),z (pm),dx (pm),dy (pm),dz (pm),Fx (nN),Fy (nN),Fz (nN),work (zJ)
C1,-298.4,-199.2,-212.3,9.0,-13.3,0.7,-3.895,7.206,-2.086,66
C2,-179.1,-199.2,-150.8,11.4,0.4,-0.1,-22.170,17.973,8.373,123
C3,-162.8,-117.1,-32.9,-16.5,-1.6,2.2,14.648,-8.730,-1.663,116
C4,-29.3,-40.3,-70.5,-9.6,-2.6,-2.5,6.312,-1.306,0.439,29
C5,31.1,52.5,45.1,-0.4,7.2,-1.6,-5.824,-4.227,5.999,19
O6,-32.0,42.9,159.8,-14.3,2.7,2.2,4.740,1.620,-6.201,39
C7,148.7,140.7,21.8,1.4,2.3,5.2,1.226,-2.031,-3.521,11
C8,236.7,185.3,143.8,16.4,0.4,1.3,-11.043,4.821,-2.487,91
O9,146.1,275.4,228.2,8.6,18.8,-1.7,-2.533,-8.667,1.054,93
C10,269.7,74.3,211.8,-14.1,5.9,3.0,11.240,-20.075,14.248,117
N11,322.1,-30.7,283.3,-11.8,-6.2,27.2,-7.635,14.534,-10.108,137
H12,-365.5,-96.3,-185.6,13.7,15.2,-4.1,1.989,-5.191,-0.913,24
H13,-326.6,-240.2,-314.5,8.0,8.7,-18.0,1.047,-0.004,2.734,20
H14,-132.6,-259.7,-185.1,-11.7,15.9,-0.2,18.933,-20.683,-9.912,274
H15,-138.0,-182.5,52.8,-11.3,-4.2,0.8,-0.657,1.197,-0.103,-1
H16,-213.9,-41.1,-14.8,11.7,5.3,-8.1,-9.519,8.970,2.459,42
H17,-42.0,28.2,-156.1,-7.0,-0.2,-2.2,-0.265,-0.828,0.071,-1
H18,71.0,-127.3,-113.5,9.6,-22.0,-16.2,-4.747,4.346,2.345,90
H19,213.1,80.1,-55.7,-3.7,-9.9,-3.4,-1.430,1.947,2.160,11
H20,104.4,224.3,-35.8,-2.6,-1.9,-1.7,0.977,0.130,0.723,2
H21,303.6,246.5,98.8,2.8,-5.9,-15.0,4.527,2.644,-0.927,-5
H22,65.0,172.6,266.6,1.5,-25.4,16.3,4.080,6.353,-2.684,99

Sum of the work: 1396 zJ. Energy above the relaxed shape: 1522 zJ